# Computed electron affinities of radicals (gas phase, 298.15 K, ±0.5 kcal/mol)

| radical | anion | electron affinity (kcal/mol) |
| --- | --- | --- |
| COC1CCC[C]1C(C)=O | COC1CCC[C-]1C(C)=O | 42.2 |
| [CH2]C(=O)C1CCCC1OC | [CH2-]C(=O)C1CCCC1OC | 45.6 |
| O=C1[CH]CCC1 | O=C1[CH-]CCC1 | 37.4 |